## Reaction thermochemistry, calculated (isolated molecules, 298.15 K, ±1.7 to 4 kJ/mol)

reaction	ΔH (kJ/mol)
O=C(O)CC1C(=O)NC1c1ccncc1 + chlorine (ClCl) → O=C(O)CC1C(=O)NC1c1ccncc1Cl + hydrogen chloride (Cl)	-119
O=C(O)CC1C(=O)NC1c1ccncc1 + methylamine (CN) → CNC(=O)CC1C(=O)NC1c1ccncc1 + water (O)	-33
C=CCS + hydrogen bromide (Br) → CC(Br)CS	-81
C=CCS + methane (C) → propene (C=CC) + methanethiol (CS)	14
C#CCOC(=O)NCOC(C)=O + water (O) → C#CCOC(=O)O + CC(=O)OCN	34
C#CCOC(=O)NCOC(C)=O + water (O) → C#CCOC(=O)NCO + acetic acid (CC(=O)O)	12
C=CC1CCC(C=O)C1 + 1,3-butadiene (C=CC=C) → O=CC1CCC(C2CC=CCC2)C1	-164
C=CC1CCC(C=O)C1 + hydrogen bromide (Br) → O=CC1CCC(CCBr)C1	-73
Oc1ncco1 + nitric acid (O[N+](=O)[O-]) → O=[N+]([O-])c1cnc(O)o1 + water (O)	-96
Oc1ncco1 + chlorine (ClCl) → Oc1nc(Cl)co1 + hydrogen chloride (Cl)	-110
O=CC(S)NC(=O)c1ccccc1 + methane (C) → acetaldehyde (CC=O) + O=C(NCS)c1ccccc1	17
O=CC(S)NC(=O)c1ccccc1 + hydroxylamine (NO) → O=C(NC(S)C=NO)c1ccccc1 + water (O)	-38